Computed reaction energies (isolated molecules, 298.15 K, ±0.02 to 0.06 eV)

reaction: reaction enthalpy (eV), Gibbs energy of reaction (eV)
C=Cc1cccc(NC(=O)CF)c1 + Cl = CC(Cl)c1cccc(NC(=O)CF)c1: -0.607, -0.128
C=Cc1cccc(NC(=O)CF)c1 + O[N+](=O)[O-] = C=Cc1cccc(NC(=O)CF)c1[N+](=O)[O-] + O: -1.085, -0.992
C=Cc1cccc(NC(=O)CF)c1 + [H][H] = CCc1cccc(NC(=O)CF)c1: -1.222, -0.848
C=Cc1cccc(NC(=O)CF)c1 + ClCl = C=Cc1cccc(NC(=O)CF)c1Cl + Cl: -1.239, -1.194
C=Cc1cccc(NC(=O)CF)c1 + O = O=C(CF)Nc1cccc(CCO)c1: -0.309, 0.187
C=Cc1cccc(NC(=O)CF)c1 + O[N+](=O)[O-] = C=Cc1ccc([N+](=O)[O-])c(NC(=O)CF)c1 + O: -1.268, -1.190
C=Cc1cccc(NC(=O)CF)c1 + Cl = O=C(CF)Nc1cccc(CCCl)c1: -0.558, -0.095
C=Cc1cccc(NC(=O)CF)c1 + ClCl = C=Cc1cc(Cl)cc(NC(=O)CF)c1 + Cl: -1.261, -1.237
CC(=O)NCN=C=N + ClCl = CC(=O)NC(Cl)N=C=N + Cl: -1.216, -1.191
CC(=O)NCN=C=N + O = CC(=O)O + N=C=NCN: 0.186, 0.121
CC(=O)NCN=C=N + ClCl = N=C=NCNC(=O)CCl + Cl: -1.145, -1.093
CC(=O)NCN=C=N + C = CC + N=C=NCNC=O: 0.402, 0.392
CS(=O)(=O)CNC(=O)c1cccc(C=O)c1 + CN = CN=Cc1cccc(C(=O)NCS(C)(=O)=O)c1 + O: -0.255, -0.196
CS(=O)(=O)CNC(=O)c1cccc(C=O)c1 + NO = CS(=O)(=O)CNC(=O)c1cccc(C=NO)c1 + O: -0.568, -0.510
CS(=O)(=O)CNC(=O)c1cccc(C=O)c1 + ClCl = O=Cc1cccc(C(=O)NCS(=O)(=O)CCl)c1 + Cl: -0.955, -0.899
CS(=O)(=O)CNC(=O)c1cccc(C=O)c1 + O[N+](=O)[O-] = CS(=O)(=O)CNC(=O)c1ccc([N+](=O)[O-])c(C=O)c1 + O: -0.997, -0.929
CS(=O)(=O)CNC(=O)c1cccc(C=O)c1 + O[N+](=O)[O-] = CS(=O)(=O)CNC(=O)c1cccc(C=O)c1[N+](=O)[O-] + O: -0.916, -0.844
CS(=O)(=O)CNC(=O)c1cccc(C=O)c1 + C#N = CS(=O)(=O)CNC(=O)c1cccc(C(O)C#N)c1: -0.372, 0.113
CS(=O)(=O)CNC(=O)c1cccc(C=O)c1 + [H][H] = CS(=O)(=O)CNC(=O)c1cccc(CO)c1: -0.629, -0.269
CS(=O)(=O)CNC(=O)c1cccc(C=O)c1 + C = C=O + Cc1cccc(C(=O)NCS(C)(=O)=O)c1: 0.497, 0.409
COC(=O)c1cccc(NCC(C)=O)c1 + CO = COC(=O)c1cccc(NCC(C)(O)OC)c1: -0.437, 0.175
COC(=O)c1cccc(NCC(C)=O)c1 + ClCl = COC(=O)c1ccc(Cl)c(NCC(C)=O)c1 + Cl: -1.290, -1.269
COC(=O)c1cccc(NCC(C)=O)c1 + [H][H] = COC(=O)c1cccc(NCC(C)O)c1: -0.594, -0.176
COC(=O)c1cccc(NCC(C)=O)c1 + C = CC(C)=O + CNc1cccc(C(=O)OC)c1: 0.223, 0.117
COC(=O)c1cccc(NCC(C)=O)c1 + CN = CN=C(C)CNc1cccc(C(=O)OC)c1 + O: -0.035, 0.024
COC(=O)c1cccc(NCC(C)=O)c1 + C#N = COC(=O)c1cccc(NCC(C)(O)C#N)c1: -0.450, 0.082
COC(=O)c1cccc(NCC(C)=O)c1 + O[N+](=O)[O-] = COC(=O)c1cc(NCC(C)=O)ccc1[N+](=O)[O-] + O: -1.109, -1.047
COC(=O)c1cccc(NCC(C)=O)c1 + O[N+](=O)[O-] = COC(=O)c1ccc([N+](=O)[O-])c(NCC(C)=O)c1 + O: -1.309, -1.247
COC1CCC(=O)C(N)C1 + NO = COC1CCC(=NO)C(N)C1 + O: -0.437, -0.355
COC1CCC(=O)C(N)C1 + [H][H] = COC1CCC(O)C(N)C1: -0.721, -0.312
COC1CCC(=O)C(N)C1 + CN = CN=C1CCC(OC)CC1N + O: 0.024, 0.069
COC1CCC(=O)C(N)C1 + ClCl = NC1CC(OCCl)CCC1=O + Cl: -1.393, -1.357
COC1CCC(=O)C(N)C1 + C#N = COC1CCC(O)(C#N)C(N)C1: -0.674, -0.145
COC1CCC(=O)C(N)C1 + CO = COC1CCC(O)(OC)C(N)C1: -0.586, 0.026
COC1CCC(=O)C(N)C1 + ClCl = COC1CCC(=O)C(N)C1Cl + Cl: -1.313, -1.276
COC1CCC(=O)C(N)C1 + O = COC1CCC(O)(O)C(N)C1: -0.409, 0.131
Fc1ccc2cccc(Br)c2c1 + O[N+](=O)[O-] = O=[N+]([O-])c1cc2cccc(Br)c2cc1F + O: -0.974, -0.916
Fc1ccc2cccc(Br)c2c1 + ClCl = Fc1ccc2cccc(Br)c2c1Cl + Cl: -0.765, -0.737
Fc1ccc2cccc(Br)c2c1 + ClCl = Fc1ccc2cc(Cl)cc(Br)c2c1 + Cl: -1.238, -1.218
Fc1ccc2cccc(Br)c2c1 + O[N+](=O)[O-] = O=[N+]([O-])c1cc(F)cc2c(Br)cccc12 + O: -1.055, -0.994
Fc1ccc2cccc(Br)c2c1 + Cl = Fc1ccc2cccc(Cl)c2c1 + Br: 0.043, 0.042
CN(C)CON=O + O = CN(C)CO + O=NO: 0.271, 0.224
CN(C)CON=O + ClCl = CN(CCl)CON=O + Cl: -1.348, -1.331
CN(C)CON=O + ClCl = CN(C)C(Cl)ON=O + Cl: -1.355, -1.341
N#Cc1cc2c3c(nc(OCCN)c2s1)CCC3OC(F)(F)F + O = NCCOc1nc2c(c3cc(C(N)=O)sc13)C(OC(F)(F)F)CC2: -0.866, -0.375
N#Cc1cc2c3c(nc(OCCN)c2s1)CCC3OC(F)(F)F + O[N+](=O)[O-] = N#Cc1sc2c(OCCN)nc3c(c2c1[N+](=O)[O-])C(OC(F)(F)F)CC3 + O: -0.848, -0.769
N#Cc1cc2c3c(nc(OCCN)c2s1)CCC3OC(F)(F)F + C = CCOc1nc2c(c3cc(C#N)sc13)C(OC(F)(F)F)CC2 + CN: 0.205, 0.105
N#Cc1cc2c3c(nc(OCCN)c2s1)CCC3OC(F)(F)F + ClCl = N#Cc1cc2c3c(nc(OCCN)c2s1)CCC3(Cl)OC(F)(F)F + Cl: -1.198, -1.155
N#Cc1cc2c3c(nc(OCCN)c2s1)CCC3OC(F)(F)F + ClCl = N#Cc1cc2c3c(nc(OCC(N)Cl)c2s1)CCC3OC(F)(F)F + Cl: -1.448, -1.391
N#Cc1cc2c3c(nc(OCCN)c2s1)CCC3OC(F)(F)F + C = C#N + Cc1cc2c3c(nc(OCCN)c2s1)CCC3OC(F)(F)F: 0.204, 0.166
N#Cc1cc2c3c(nc(OCCN)c2s1)CCC3OC(F)(F)F + ClCl = N#Cc1sc2c(OCCN)nc3c(c2c1Cl)C(OC(F)(F)F)CC3 + Cl: -1.055, -1.031